# Calculated geometry (isolated molecules, Å, at the energy minimum)

26
C5H10BClN6O3
N 1.705 0.119 1.624
H 0.571 -2.182 1.596
N 0.568 0.282 0.835
N 0.803 -1.461 -2.311
H 3.415 -1.945 3.367
H -0.304 0.206 1.346
N -0.440 -1.095 -2.264
C -0.887 2.273 -1.905
N -2.350 -0.219 0.532
O 3.225 -1.085 2.991
C 1.430 -1.060 -1.175
C -1.893 0.172 -0.776
O 1.322 -2.238 2.186
H -2.542 -0.129 -1.606
H -0.990 1.721 -2.838
B 2.075 -1.098 2.260
H 2.293 0.931 1.645
H -2.898 -1.067 0.499
N -0.625 -0.451 -1.084
H -2.916 0.532 0.911
H 0.150 2.166 -1.581
C -1.781 1.707 -0.844
C 0.524 -0.404 -0.367
H -1.115 3.325 -2.045
Cl 3.084 -1.378 -0.923
O -2.424 2.378 -0.073
SMILES: CC(=O)[C@H](N)n1nnc(Cl)c1NNB(O)O

42
C12H18N3O6PS2
H -1.296 3.155 1.907
H 2.246 -0.260 -2.681
C -0.391 0.478 0.597
C 4.081 -0.874 2.379
H -2.839 3.311 1.054
N -0.146 0.533 -0.714
H -1.340 3.134 0.122
C -3.385 -0.909 -2.390
H -2.402 1.416 -1.326
H 0.615 0.661 -5.670
C 0.997 0.027 -1.144
H -0.025 -2.089 3.635
H 4.790 -1.579 2.809
O 3.360 -2.666 0.666
C 1.315 0.502 -4.858
P -2.106 1.017 1.103
H 2.061 1.296 -4.864
O -2.417 -1.514 -0.298
H 4.542 -0.335 1.555
S 2.796 -1.873 1.710
C -2.882 0.808 -0.557
O 1.647 0.153 3.841
C -0.606 -1.184 3.779
H -3.923 1.136 -0.474
H 1.830 -0.448 -4.996
C 0.557 -0.073 1.482
H -3.408 -1.978 -2.574
C -1.858 2.837 1.034
H -1.532 -1.186 3.209
C -2.862 -0.635 -1.008
S 0.352 0.181 3.231
H -4.380 -0.481 -2.513
C 1.661 -0.698 0.887
H 3.668 -0.215 3.132
O 2.047 -2.500 2.757
H -0.803 -0.999 4.834
N 1.897 -0.636 -0.409
N 1.342 0.133 -2.477
O -0.598 0.869 -3.464
H -2.726 -0.415 -3.105
C 0.556 0.530 -3.555
O -0.435 1.373 3.357
SMILES: CC(=O)C[P@](C)c1nc(NC(C)=O)nc(S(C)(=O)=O)c1S(C)(=O)=O